**Enthalpies of isomers, calculated (gas phase, 298.15 K, from a machine-learned potential, ±1 kJ/mol)**

C7H9NO2

isomer: ΔH relative to the lowest isomer listed (kJ/mol)
N#CCCC(=O)/C=C/CO: 0
N#CCCC(=O)/C=C\CO: 5

C11H16O3

CC(=O)C/C(O)=C/C(=O)CC1CCC1: 0
CC(=O)C/C(O)=C\C(=O)CC1CCC1: 24

C11H20F2N2S2

CS[C@]1(C(F)F)C[C@H]2SCCC[C@@H](N)[C@@H]2CN1: 0
CS[C@]1(C(F)F)C[C@H]2SCCC[C@H](N)[C@@H]2CN1: 4
CS[C@]1(C(F)F)C[C@H]2SCCC[C@H](N)[C@H]2CN1: 18
CS[C@]1(C(F)F)C[C@H]2SCCC[C@@H](N)[C@H]2CN1: 20